Computed vibrations of c1csc(NC[C@@H]2Cc3cnnnc3C2)c1, C11H12N4S (gas phase, harmonic)

Vibrational wavenumbers, cm⁻¹: 28, 33, 48, 83, 124, 196, 233, 244, 280, 297, 369, 381, 412, 471, 501, 508, 534, 565, 573, 616, 639, 682, 721, 747, 770, 778, 799, 815, 848, 859, 894, 898, 902, 929, 951, 957, 1011, 1055, 1066, 1073, 1080, 1096, 1114, 1161, 1195, 1199, 1230, 1243, 1251, 1273, 1303, 1308, 1324, 1342, 1369, 1389, 1411, 1443, 1478, 1487, 1492, 1503, 1522, 1580, 1592, 1627, 2994, 3049, 3053, 3068, 3103, 3107, 3109, 3190, 3214, 3229, 3261, 3594
Zero-point energy: 579.4 kJ/mol
Entropy at 298.15 K (vibrations below 60 cm^-1 counted as 60): 483.3 J/(mol K)
Rotational constants (GHz): 1.670, 0.198, 0.186